# Reaction enthalpies from bond strengths, calculated (gas phase, 298.15 K, bond dissociation enthalpies in kJ/mol, ±2 kJ/mol)

C=Cc1csc(C(C)(C)C)n1 + Cl (hydrogen chloride) → C=Cc1csc(Cl)n1 + CC(C)C (isobutane); broken C-C in C=Cc1csc(C(C)(C)C)n1 423.1, Cl-H in Cl (hydrogen chloride) 431.1; formed C-Cl in C=Cc1csc(Cl)n1 388.8, C-H in CC(C)C (isobutane) 404.9; ΔH 854.2 - 793.7 = 60.5 kJ/mol

Cc1c[nH]cc1CN + C (methane) → CN (methylamine) + Cc1c[nH]cc1C; broken N-C in Cc1c[nH]cc1CN 307.1, C-H in C (methane) 438.0; formed N-C in CN (methylamine) 352.4, C-H in Cc1c[nH]cc1C 375.0; ΔH 745.1 - 727.4 = 17.7 kJ/mol